Isomers (computed, isolated molecules, 298.15 K)

**C8H10N2O3 (±1 kJ/mol)**

isomer: ΔH relative to the lowest isomer listed (kJ/mol)
CC(=O)N/C=C/C=C/C=C/[N+](=O)[O-]: 0
CC(=O)N/C=C/C=C\C=C\[N+](=O)[O-]: 4
CC(=O)N/C=C/C=C/C=C\[N+](=O)[O-]: 7
CC(=O)N/C=C/C=C\C=C/[N+](=O)[O-]: 17

**C7H10N2O3S3 (±1 kJ/mol)**

CSc1cc(S(=O)(=O)[C@H]2C[C@@H](O)S2)[nH]n1: 0
CSc1cc(S(=O)(=O)[C@H]2C[C@H](O)S2)[nH]n1: 12

**C14H16O3 (±1.1 kJ/mol)**

C=C(CO/C=C/C(C)=O)c1ccc(OC)cc1: 0
C=C(CO/C=C\C(C)=O)c1ccc(OC)cc1: 5

**C12H18FNO2 (±1.1 kJ/mol)**

O=C[C@@]1(F)C[C@H](C(=O)NC2CCCCC2)C1: 0
O=C[C@@]1(F)C[C@@H](C(=O)NC2CCCCC2)C1: 5

**C12H21F2N3O2 (±3 kJ/mol)**

NC(=O)[C@]12CCCCN(C(F)F)[C@H]1CCC[C@H]2NO: 0
CN[C@]1(N)C[C@H]1NC(=O)[C@@]1(CCO)CC[C@H]1C(F)F: 39

**C15H19NSi (±3 kJ/mol)**

C[Si](C)(C)c1ccc(-c2ccc(N)cc2)cc1: 0
C[Si](C)(C)c1cccc(-c2ccc(N)cc2)c1: 0
C[Si](C)(C)c1cccnc1Cc1ccccc1: 32
C[Si](C)(C)[C@H](c1ccccc1)c1ccncc1: 39
C[Si](C)(C)C1=CCC[C@H]1c1ccc(C#N)cc1: 77
C[Si](C)(C)/C(=C/c1ccc(C#N)cc1)C1CC1: 181

**C6H11BO4 (±0.9 kJ/mol)**

C#CC[C@H](O)[C@@H](O)CB(O)O: 0
C#CC[C@H](O)[C@H](O)CB(O)O: 18

**C16H25FN4O2S (±1.4 kJ/mol)**

CNCO[C@]1(O[C@H]2Cc3nncc(F)c3[C@@H]2C(C)C)CS[C@H](C)N1: 0
CNCO[C@]1(O[C@H]2Cc3nncc(F)c3[C@H]2C(C)C)CS[C@@H](C)N1: 8
CNCO[C@]1(O[C@H]2Cc3nncc(F)c3[C@@H]2C(C)C)CS[C@@H](C)N1: 9
CNCO[C@]1(O[C@H]2Cc3nncc(F)c3[C@H]2C(C)C)CS[C@H](C)N1: 12